# Bond strengths (computed, isolated molecules, 298.15 K, machine-learned potential, ±0.02 eV)

## CN(C)COCC(N)=O

bond  radicals formed                           bond dissociation enthalpy (eV)
N-H   CN(C)COCC([NH])=O + [H] (hydrogen atom)   5.012
C-N   CN(C)COC[C]=O + [NH2] (amino radical)     4.368
C-H   CN(C)[CH]OCC(N)=O + [H] (hydrogen atom)   4.075
C-H   [CH2]N(C)COCC(N)=O + [H] (hydrogen atom)  4.032
C-H   CN(C)CO[CH]C(N)=O + [H] (hydrogen atom)   3.837
C-C   [CH2]OCN(C)C + N[C]=O                     3.668
C-O   CN(C)C[O] + [CH2]C(N)=O                   3.581
C-O   [CH2]N(C)C + NC(=O)C[O]                   3.530
C-N   C[N]C + [CH2]OCC(N)=O                     3.524
C-N   [CH3] (methyl radical) + C[N]COCC(N)=O    3.473

## CN(C)COCC1CO1

bond  radicals formed                          bond dissociation enthalpy (eV)
C-H   CN(C)COCC1[CH]O1 + [H] (hydrogen atom)   4.492
C-H   CN(C)COC[C]1CO1 + [H] (hydrogen atom)    4.449
C-H   CN(C)[CH]OCC1CO1 + [H] (hydrogen atom)   4.080
C-H   CN(C)CO[CH]C1CO1 + [H] (hydrogen atom)   4.022
C-H   [CH2]N(C)COCC1CO1 + [H] (hydrogen atom)  4.004
C-C   [CH2]OCN(C)C + [CH]1CO1                  3.991
C-O   CN(C)C[O] + [CH2]C1CO1                   3.563
C-O   [CH2]N(C)C + [O]CC1CO1                   3.560
C-N   C[N]C + [CH2]OCC1CO1                     3.497
C-N   [CH3] (methyl radical) + C[N]COCC1CO1    3.449

## CN(C)COCCl

bond  radicals formed                       bond dissociation enthalpy (eV)
C-H   CN(C)CO[CH]Cl + [H] (hydrogen atom)   4.163
C-H   CN(C)[CH]OCCl + [H] (hydrogen atom)   4.151
C-H   [CH2]N(C)COCCl + [H] (hydrogen atom)  4.073
C-O   CN(C)C[O] + [CH2]Cl                   3.729
C-Cl  [CH2]OCN(C)C + [Cl] (chlorine atom)   3.612
C-N   C[N]C + [CH2]OCCl                     3.579
C-O   [CH2]N(C)C + [O]CCl                   3.554
C-N   [CH3] (methyl radical) + C[N]COCCl    3.458

## CN(C)COCF

bond  radicals formed                      bond dissociation enthalpy (eV)
C-F   [CH2]OCN(C)C + [F] (fluorine atom)   5.000
C-H   CN(C)CO[CH]F + [H] (hydrogen atom)   4.332
C-H   CN(C)[CH]OCF + [H] (hydrogen atom)   4.118
C-O   CN(C)C[O] + [CH2]F                   4.041
C-H   [CH2]N(C)COCF + [H] (hydrogen atom)  4.021
C-N   C[N]C + [CH2]OCF                     3.555
C-N   [CH3] (methyl radical) + C[N]COCF    3.452
C-O   [CH2]N(C)C + [O]CF                   3.451

## CN(C)COC[N+](=O)[O-]

bond  radicals formed                                 bond dissociation enthalpy (eV)
C-H   CN(C)[CH]OC[N+](=O)[O-] + [H] (hydrogen atom)   4.103
C-H   CN(C)CO[CH][N+](=O)[O-] + [H] (hydrogen atom)   4.073
C-H   [CH2]N(C)COC[N+](=O)[O-] + [H] (hydrogen atom)  4.038
C-O   CN(C)C[O] + [CH2][N+](=O)[O-]                   3.759
C-O   [CH2]N(C)C + [O]C[N+](=O)[O-]                   3.638
C-N   C[N]C + [CH2]OC[N+](=O)[O-]                     3.631
C-N   [CH3] (methyl radical) + C[N]COC[N+](=O)[O-]    3.459
C-N   [CH2]OCN(C)C + O=[N+][O-]                       2.559

## CN(C)COCc1ccc(C#N)cc1

bond  radicals formed                                  bond dissociation enthalpy (eV)
C-C   CN(C)COCc1cc[c]cc1 + [C]#N                       5.805
C-H   CN(C)COCc1c[c]c(C#N)cc1 + [H] (hydrogen atom)    4.954
C-H   CN(C)COCc1[c]cc(C#N)cc1 + [H] (hydrogen atom)    4.930
C-C   [CH2]OCN(C)C + N#Cc1cc[c]cc1                     4.322
C-H   CN(C)[CH]OCc1ccc(C#N)cc1 + [H] (hydrogen atom)   4.068
C-H   [CH2]N(C)COCc1ccc(C#N)cc1 + [H] (hydrogen atom)  4.010
C-O   [CH2]N(C)C + N#Cc1ccc(C[O])cc1                   3.557
C-N   C[N]C + [CH2]OCc1ccc(C#N)cc1                     3.529
C-H   CN(C)CO[CH]c1ccc(C#N)cc1 + [H] (hydrogen atom)   3.508
C-N   [CH3] (methyl radical) + C[N]COCc1ccc(C#N)cc1    3.463
C-O   CN(C)C[O] + [CH2]c1ccc(C#N)cc1                   3.116

## CN(C)COCc1ccccc1

bond  radicals formed                             bond dissociation enthalpy (eV)
C-H   CN(C)COCc1cc[c]cc1 + [H] (hydrogen atom)    4.882
C-H   CN(C)COCc1[c]cccc1 + [H] (hydrogen atom)    4.881
C-H   CN(C)COCc1c[c]ccc1 + [H] (hydrogen atom)    4.876
C-C   [CH2]OCN(C)C + [c]1ccccc1 (phenyl radical)  4.288
C-H   CN(C)[CH]OCc1ccccc1 + [H] (hydrogen atom)   4.059
C-H   [CH2]N(C)COCc1ccccc1 + [H] (hydrogen atom)  4.056
C-H   CN(C)CO[CH]c1ccccc1 + [H] (hydrogen atom)   3.593
C-O   [CH2]N(C)C + [O]Cc1ccccc1                   3.543
C-N   C[N]C + [CH2]OCc1ccccc1                     3.511
C-N   [CH3] (methyl radical) + C[N]COCc1ccccc1    3.458
C-O   CN(C)C[O] + [CH2]c1ccccc1 (benzyl radical)  3.146

## COC (dimethyl ether)

bond  radicals formed                                  bond dissociation enthalpy (eV)
C-H   [CH2]OC + [H] (hydrogen atom)                    4.166
C-O   [CH3] (methyl radical) + C[O] (methoxy radical)  3.622